Conformers, computed (gas phase, atoms numbered as in the SMILES, hydrogens last, from a machine-learned potential, ±0.1 kcal/mol):

CCN(CC(=O)Nc1ccccn1)[C@@H](N)Oc1snnc1[N+](=O)[O-]

conformer: shape, ΔE (kcal/mol)
1: C1-C2-N3-C4 54°; C2-N3-C4-C5 65°; N3-C4-C5-O6 -25°; C4-C5-N7-C8 -180°; C5-N7-C8-C9 -6°, 0.00
2: C1-C2-N3-C4 -74°; C2-N3-C4-C5 -79°; N3-C4-C5-O6 157°; C4-C5-N7-C8 -179°; C5-N7-C8-C9 4°, 1.20
3: C1-C2-N3-C4 -57°; C2-N3-C4-C5 -62°; N3-C4-C5-O6 95°; C4-C5-N7-C8 171°; C5-N7-C8-C9 11°; hydrogen bond N7-H···N15 2.26 Å, 1.72

CCN(CCCO)[C@@H]1C[C@@]2(C)CS[C@@H]2[C@@H](/C=N/O)[C@H]1Cl

1: C1-C2-N3-C4 -67°; C2-N3-C4-C5 126°; N3-C4-C5-C6 -49°; C4-C5-C6-O7 67°; C5-C6-O7-H32 -44°; N3 on C8 axial; C11 on C10 axial; C12 on C10 equatorial; S13 on C14 equatorial; C16 on C15 equatorial; Cl20 on C19 axial; hydrogen bond O7-H···N3 1.95 Å, 0.00
2: C1-C2-N3-C4 158°; C2-N3-C4-C5 -82°; N3-C4-C5-C6 -59°; C4-C5-C6-O7 69°; C5-C6-O7-H32 -43°; hydrogen bond O7-H···N3 1.96 Å, 0.98
3: C1-C2-N3-C4 -108°; C2-N3-C4-C5 66°; N3-C4-C5-C6 175°; C4-C5-C6-O7 64°; C5-C6-O7-H32 178°, 3.77
4: C1-C2-N3-C4 66°; C2-N3-C4-C5 -109°; N3-C4-C5-C6 -180°; C4-C5-C6-O7 179°; C5-C6-O7-H32 180°, 3.89
5: C1-C2-N3-C4 59°; C2-N3-C4-C5 -106°; N3-C4-C5-C6 177°; C4-C5-C6-O7 176°; C5-C6-O7-H32 60°; N3 on C8 axial; C11 on C10 axial; C12 on C10 equatorial; S13 on C14 equatorial; C16 on C15 equatorial; Cl20 on C19 axial, 3.90

CCN(CCCO)[C@@H]1C[C@@]2(C)CS[C@H]2[C@@H](/C=N/O)[C@H]1Cl

1: C1-C2-N3-C4 -54°; C2-N3-C4-C5 -62°; N3-C4-C5-C6 -63°; C4-C5-C6-O7 65°; C5-C6-O7-H32 -46°; hydrogen bond O7-H···N3 1.99 Å, 0.00
2: C1-C2-N3-C4 -81°; C2-N3-C4-C5 167°; N3-C4-C5-C6 -58°; C4-C5-C6-O7 70°; C5-C6-O7-H32 -59°; hydrogen bond O7-H···N3 2.14 Å, 0.49
3: C1-C2-N3-C4 -116°; C2-N3-C4-C5 69°; N3-C4-C5-C6 71°; C4-C5-C6-O7 -61°; C5-C6-O7-H32 33°; hydrogen bond O7-H···N3 1.95 Å, 0.70
4: C1-C2-N3-C4 -68°; C2-N3-C4-C5 131°; N3-C4-C5-C6 -48°; C4-C5-C6-O7 68°; C5-C6-O7-H32 -48°; hydrogen bond O7-H···N3 1.95 Å, 0.99
5: C1-C2-N3-C4 67°; C2-N3-C4-C5 -116°; N3-C4-C5-C6 -173°; C4-C5-C6-O7 65°; C5-C6-O7-H32 -178°, 2.11